# Reaction enthalpies from bond strengths (calculated, gas phase, 298.15 K, bond dissociation enthalpies in kcal/mol, ±0.5 kcal/mol)

C#Cc1ccnc(C#N)c1 + ammonia, N -> C#Cc1ccnc(N)c1 + hydrogen cyanide, C#N: ΔH 1.1 kcal/mol
  broken: C-C in C#Cc1ccnc(C#N)c1 125.7, N-H in ammonia, N 107.2
  formed: C-N in C#Cc1ccnc(N)c1 105.5, C-H in hydrogen cyanide, C#N 126.3

CC(=S)OCS + methane, C -> COCS + CC=S: ΔH 23.9 kcal/mol
  broken: O-C in CC(=S)OCS 94.7, C-H in methane, C 104.7
  formed: O-C in COCS 83.9, C-H in CC=S 91.6

COOc1cccc(CC#N)c1 + hydrogen, [H][H] -> N#CCc1cccc(O)c1 + methanol, CO: ΔH -70.7 kcal/mol
  broken: O-O in COOc1cccc(CC#N)c1 18.9, H-H in hydrogen, [H][H] 104.1
  formed: O-H in N#CCc1cccc(O)c1 89.0, O-H in methanol, CO 104.7